## Calculated geometry and vibrations of CC(=O)/C=C\c1ccc(C)cc1, C11H12O (isolated molecules, Å, at the energy minimum)

Frequencies (harmonic, cm-1): 12, 43, 46, 74, 107, 169, 194, 248, 326, 338, 401, 415, 473, 477, 512, 595, 645, 676, 715, 744, 759, 814, 833, 857, 872, 970, 990, 991, 1007, 1010, 1039, 1049, 1064, 1134, 1169, 1205, 1230, 1247, 1267, 1323, 1344, 1394, 1418, 1421, 1442, 1474, 1484, 1496, 1500, 1552, 1612, 1661, 1671, 1742, 3040, 3044, 3107, 3126, 3130, 3149, 3167, 3169, 3173, 3177, 3186, 3190
Zero-point energy: 5.388 eV
Entropy at 298.15 K (vibrations below 60 cm^-1 counted as 60): 457.7 J/(mol K)
Rotational constants (GHz): 2.069, 0.520, 0.460

24
CC(=O)/C=C\c1ccc(C)cc1 C11H12O
C 1.8654 -2.2264 0.2762
C 0.7159 -2.9747 -0.3499
O 0.3187 -4.0258 0.1116
C 0.1483 -2.4699 -1.6344
C -0.3081 -1.2342 -1.8857
C -0.4287 -0.1243 -0.9322
C -0.2278 1.1887 -1.3687
C -0.3181 2.2535 -0.4848
C -0.6347 2.0470 0.8592
C -0.7678 3.2075 1.8028
C -0.8616 0.7403 1.2870
C -0.7666 -0.3304 0.4071
H 2.7771 -2.5663 -0.2193
H 1.7885 -1.1522 0.1338
H 1.9321 -2.4730 1.3320
H 0.0777 -3.2231 -2.4095
H -0.6582 -1.0264 -2.8908
H 0.0161 1.3709 -2.4074
H -0.1446 3.2605 -0.8418
H -0.0056 3.9600 1.6073
H -1.7405 3.6875 1.6905
H -0.6740 2.8846 2.8377
H -1.1258 0.5576 2.3206
H -0.9778 -1.3318 0.7586